Bond lengths and angles (computed, gas phase, atoms numbered as in the SMILES, hydrogens last)

**CC(=O)C(=O)CC(=O)C(F)F**

{"bond": "C1-C2", "length_angstrom": 1.494}
{"bond": "C2=O3", "length_angstrom": 1.210}
{"bond": "C2-C4", "length_angstrom": 1.534}
{"bond": "C4=O5", "length_angstrom": 1.207}
{"bond": "C4-C6", "length_angstrom": 1.509}
{"bond": "C6-C7", "length_angstrom": 1.508}
{"bond": "C7=O8", "length_angstrom": 1.206}
{"bond": "C7-C9", "length_angstrom": 1.527}
{"bond": "C9-F10", "length_angstrom": 1.355}
{"bond": "C9-F11", "length_angstrom": 1.352}

{"angle": "C1-C2-O3", "value_degrees": 125.0}
{"angle": "C1-C2-C4", "value_degrees": 116.7}
{"angle": "O3-C2-C4", "value_degrees": 118.3}
{"angle": "C2-C4-O5", "value_degrees": 120.7}
{"angle": "C2-C4-C6", "value_degrees": 115.7}
{"angle": "O5-C4-C6", "value_degrees": 123.6}
{"angle": "C4-C6-C7", "value_degrees": 109.9}
{"angle": "C6-C7-O8", "value_degrees": 123.8}
{"angle": "C6-C7-C9", "value_degrees": 116.5}
{"angle": "O8-C7-C9", "value_degrees": 119.7}
{"angle": "C7-C9-F10", "value_degrees": 108.8}
{"angle": "C7-C9-F11", "value_degrees": 109.3}
{"angle": "F10-C9-F11", "value_degrees": 107.6}

**CC(=O)C(=O)CC(=O)C1CCC1**

{"bond": "C1-C2", "length_angstrom": 1.494}
{"bond": "C2=O3", "length_angstrom": 1.211}
{"bond": "C2-C4", "length_angstrom": 1.535}
{"bond": "C4=O5", "length_angstrom": 1.208}
{"bond": "C4-C6", "length_angstrom": 1.506}
{"bond": "C6-C7", "length_angstrom": 1.519}
{"bond": "C7=O8", "length_angstrom": 1.213}
{"bond": "C7-C9", "length_angstrom": 1.496}
{"bond": "C9-C10", "length_angstrom": 1.559}
{"bond": "C10-C11", "length_angstrom": 1.544}
{"bond": "C11-C12", "length_angstrom": 1.545}
{"bond": "C12-C9", "length_angstrom": 1.537}

{"angle": "C1-C2-O3", "value_degrees": 124.9}
{"angle": "C1-C2-C4", "value_degrees": 116.7}
{"angle": "O3-C2-C4", "value_degrees": 118.4}
{"angle": "C2-C4-O5", "value_degrees": 120.4}
{"angle": "C2-C4-C6", "value_degrees": 115.3}
{"angle": "O5-C4-C6", "value_degrees": 124.3}
{"angle": "C4-C6-C7", "value_degrees": 109.5}
{"angle": "C6-C7-O8", "value_degrees": 120.2}
{"angle": "C6-C7-C9", "value_degrees": 116.5}
{"angle": "O8-C7-C9", "value_degrees": 123.4}
{"angle": "C7-C9-C10", "value_degrees": 114.7}
{"angle": "C7-C9-C12", "value_degrees": 118.8}
{"angle": "C10-C9-C12", "value_degrees": 88.6}
{"angle": "C9-C10-C11", "value_degrees": 87.8}

**CC(=O)C(=O)CC(=O)CCO**

{"bond": "C1-C2", "length_angstrom": 1.491}
{"bond": "C2=O3", "length_angstrom": 1.214}
{"bond": "C2-C4", "length_angstrom": 1.537}
{"bond": "C4=O5", "length_angstrom": 1.207}
{"bond": "C4-C6", "length_angstrom": 1.505}
{"bond": "C6-C7", "length_angstrom": 1.517}
{"bond": "C7=O8", "length_angstrom": 1.214}
{"bond": "C7-C9", "length_angstrom": 1.503}
{"bond": "C9-C10", "length_angstrom": 1.534}
{"bond": "C10-O11", "length_angstrom": 1.413}

{"angle": "C1-C2-O3", "value_degrees": 124.2}
{"angle": "C1-C2-C4", "value_degrees": 116.7}
{"angle": "O3-C2-C4", "value_degrees": 119.1}
{"angle": "C2-C4-O5", "value_degrees": 119.7}
{"angle": "C2-C4-C6", "value_degrees": 115.7}
{"angle": "O5-C4-C6", "value_degrees": 124.6}
{"angle": "C4-C6-C7", "value_degrees": 109.6}
{"angle": "C6-C7-O8", "value_degrees": 120.0}
{"angle": "C6-C7-C9", "value_degrees": 117.6}
{"angle": "O8-C7-C9", "value_degrees": 122.3}
{"angle": "C7-C9-C10", "value_degrees": 109.6}
{"angle": "C9-C10-O11", "value_degrees": 112.7}

**CC(=O)C(=O)CC(=O)CF**

{"bond": "C1-C2", "length_angstrom": 1.494}
{"bond": "C2=O3", "length_angstrom": 1.211}
{"bond": "C2-C4", "length_angstrom": 1.536}
{"bond": "C4=O5", "length_angstrom": 1.207}
{"bond": "C4-C6", "length_angstrom": 1.507}
{"bond": "C6-C7", "length_angstrom": 1.510}
{"bond": "C7=O8", "length_angstrom": 1.209}
{"bond": "C7-C9", "length_angstrom": 1.512}
{"bond": "C9-F10", "length_angstrom": 1.380}

{"angle": "C1-C2-O3", "value_degrees": 124.9}
{"angle": "C1-C2-C4", "value_degrees": 116.7}
{"angle": "O3-C2-C4", "value_degrees": 118.4}
{"angle": "C2-C4-O5", "value_degrees": 120.5}
{"angle": "C2-C4-C6", "value_degrees": 115.3}
{"angle": "O5-C4-C6", "value_degrees": 124.2}
{"angle": "C4-C6-C7", "value_degrees": 109.5}
{"angle": "C6-C7-O8", "value_degrees": 122.4}
{"angle": "C6-C7-C9", "value_degrees": 118.0}
{"angle": "O8-C7-C9", "value_degrees": 119.7}
{"angle": "C7-C9-F10", "value_degrees": 111.2}

**CC(=O)C(=O)CC(=O)P(C)C**

{"bond": "C1-C2", "length_angstrom": 1.494}
{"bond": "C2=O3", "length_angstrom": 1.211}
{"bond": "C2-C4", "length_angstrom": 1.536}
{"bond": "C4=O5", "length_angstrom": 1.207}
{"bond": "C4-C6", "length_angstrom": 1.508}
{"bond": "C6-C7", "length_angstrom": 1.522}
{"bond": "C7=O8", "length_angstrom": 1.215}
{"bond": "C7-P9", "length_angstrom": 1.849}
{"bond": "P9-C10", "length_angstrom": 1.828}
{"bond": "P9-C11", "length_angstrom": 1.841}

{"angle": "C1-C2-O3", "value_degrees": 124.7}
{"angle": "C1-C2-C4", "value_degrees": 116.8}
{"angle": "O3-C2-C4", "value_degrees": 118.5}
{"angle": "C2-C4-O5", "value_degrees": 120.3}
{"angle": "C2-C4-C6", "value_degrees": 115.3}
{"angle": "O5-C4-C6", "value_degrees": 124.4}
{"angle": "C4-C6-C7", "value_degrees": 109.3}
{"angle": "C6-C7-O8", "value_degrees": 119.4}
{"angle": "C6-C7-P9", "value_degrees": 118.2}
{"angle": "O8-C7-P9", "value_degrees": 122.2}
{"angle": "C7-P9-C10", "value_degrees": 98.0}
{"angle": "C7-P9-C11", "value_degrees": 99.6}
{"angle": "C10-P9-C11", "value_degrees": 101.2}

**CC(=O)CC(=O)Br**

{"bond": "C1-C2", "length_angstrom": 1.502}
{"bond": "C2=O3", "length_angstrom": 1.208}
{"bond": "C2-C4", "length_angstrom": 1.525}
{"bond": "C4-C5", "length_angstrom": 1.505}
{"bond": "C5=O6", "length_angstrom": 1.182}
{"bond": "C5-Br7", "length_angstrom": 1.958}

{"angle": "C1-C2-O3", "value_degrees": 123.1}
{"angle": "C1-C2-C4", "value_degrees": 117.1}
{"angle": "O3-C2-C4", "value_degrees": 119.7}
{"angle": "C2-C4-C5", "value_degrees": 112.7}
{"angle": "C4-C5-O6", "value_degrees": 127.8}
{"angle": "C4-C5-Br7", "value_degrees": 111.7}
{"angle": "O6-C5-Br7", "value_degrees": 120.5}